Conformers of COc1ccc([C@@H](C=O)/C=C\N(C)C)cc1, calculated (isolated molecules, atoms numbered as in the SMILES, hydrogens last, ±0.4 kJ/mol)

conformer,shape,ΔE (kJ/mol)
1,C1-O2-C3-C4 -180°; C5-C6-C7-C8 93°; C6-C7-C8-O9 -102°; C6-C7-C10-C11 -152°; C10-C11-N12-C13 159°,0.00
2,C1-O2-C3-C4 -180°; C5-C6-C7-C8 -68°; C6-C7-C8-O9 -125°; C6-C7-C10-C11 156°; C10-C11-N12-C13 -12°,1.26
3,C1-O2-C3-C4 -179°; C5-C6-C7-C8 45°; C6-C7-C8-O9 -121°; C6-C7-C10-C11 139°; C10-C11-N12-C13 150°,4.22
4,C1-O2-C3-C4 -180°; C5-C6-C7-C8 -54°; C6-C7-C8-O9 129°; C6-C7-C10-C11 131°; C10-C11-N12-C13 -154°,4.84
5,C1-O2-C3-C4 -180°; C5-C6-C7-C8 128°; C6-C7-C8-O9 128°; C6-C7-C10-C11 129°; C10-C11-N12-C13 82°,4.87